One bond to hydrogen stretched or pressed: calculated positions (pm) and forces (nN, ±0.014); atoms in the order of the SMILES, hydrogens last

| molecule | bond | relaxed length (pm) | length (pm) | force on H, away from its neighbour (nN) | energy above the relaxed shape (zJ) |
| --- | --- | --- | --- | --- | --- |
| CC(=O)Oc1ccnc(CCl)n1 | C1–H14 | 108.7 | 130.5 | -6.489 | 87 |
| C[Si](C)(C)CC(=O)/C=C/[N+](=O)[O-] | C9–H25 | 107.8 | 99.1 | 6.415 | 25 |
| Cc1ccc(C[C@](N)(O)[C@H]2CO2)cc1 | C11–H27 | 108.1 | 118.9 | -4.432 | 27 |
| C[S@](=O)[C@@H]1N[C@H]1CCl | N5–H13 | 101.9 | 112.2 | -4.833 | 27 |
| C=C[C@H]([SiH3])OC/C=C/c1ccc(C#N)cc1 | C6–H24 | 109.8 | 142.7 | -6.485 | 147 |
| CC(=O)[C@H]1C[C@@H]1/C=C\CC#N | C1–H14 | 109.2 | 96.0 | 10.210 | 59 |

CC(=O)Oc1ccnc(CCl)n1

19
positions, forces
C -161.8 335.5 -10.3 -2.045 -0.595 5.153
C -50.3 238.1 -30.2 -0.120 -0.134 0.362
O 61.6 263.3 -64.2 -0.077 0.069 -0.022
O -94.5 111.3 -1.9 0.021 0.020 -0.045
C -9.9 4.7 -19.5 0.032 -0.034 -0.046
C 67.1 -12.2 -134.0 -0.010 -0.007 0.064
C 141.8 -128.3 -138.5 0.012 0.012 -0.059
N 140.3 -220.0 -41.2 -0.017 0.000 0.042
C 61.3 -192.7 62.2 -0.021 0.033 0.006
C 54.4 -294.9 171.2 -0.038 0.011 0.016
Cl -84.7 -403.6 142.3 0.012 0.006 0.000
N -14.0 -83.2 78.4 0.030 -0.034 -0.014
H -242.0 313.1 -80.3 -0.160 -0.050 0.236
H -210.5 322.3 110.0 2.454 0.684 -5.968
H -124.9 436.1 -26.6 -0.091 0.023 0.303
H 70.0 61.0 -212.9 -0.003 0.011 -0.015
H 205.6 -149.4 -223.3 0.000 -0.001 0.004
H 143.6 -356.3 171.1 0.017 -0.017 0.001
H 38.2 -247.7 267.4 0.000 0.002 -0.018

C[Si](C)(C)CC(=O)/C=C/[N+](=O)[O-]

25
positions, forces
C -179.8 -27.7 -43.8 -0.008 -0.028 -0.001
Si -93.0 114.3 40.4 0.017 0.005 0.026
C -161.4 277.0 -19.0 0.021 0.030 -0.029
C -105.7 98.6 225.3 0.009 0.003 -0.046
C 91.9 111.0 -5.8 0.021 0.022 0.031
C 153.2 -20.0 28.6 -0.056 -0.001 -0.081
O 201.0 -44.8 137.5 0.041 -0.029 0.064
C 148.1 -125.7 -77.7 -0.020 0.009 -0.074
C 202.9 -244.5 -55.1 -2.866 1.744 -5.242
N 199.7 -348.6 -156.9 -0.061 0.106 -0.077
O 147.1 -324.4 -264.6 -0.002 -0.031 -0.003
O 251.4 -455.0 -125.6 0.014 -0.002 0.033
H -286.7 -24.8 -21.9 0.001 0.000 0.005
H -142.1 -124.3 -9.6 -0.006 0.016 -0.005
H -168.5 -23.7 -152.2 0.005 0.000 -0.008
H -267.2 285.9 6.0 -0.020 -0.002 0.011
H -151.9 287.0 -127.2 -0.002 -0.008 0.008
H -109.2 361.0 27.1 -0.004 -0.013 0.002
H -52.7 10.2 260.7 0.004 -0.021 0.012
H -62.1 185.3 275.0 0.008 0.012 0.014
H -209.9 90.7 256.6 -0.021 0.001 0.011
H 140.7 189.6 52.0 -0.017 -0.013 -0.012
H 101.2 132.3 -112.4 0.000 0.006 -0.017
H 100.8 -105.6 -172.8 -0.012 0.014 -0.011
H 248.5 -272.0 28.5 2.954 -1.820 5.396

Cc1ccc(C[C@](N)(O)[C@H]2CO2)cc1

29
positions, forces
C 394.3 -92.2 131.4 -0.016 -0.044 0.021
C 248.8 -90.0 93.9 0.011 0.002 -0.036
C 207.0 -128.3 -33.6 0.029 -0.013 0.005
C 72.4 -129.4 -67.9 -0.006 0.006 0.023
C -25.0 -91.5 24.5 0.048 0.011 -0.019
C -170.5 -86.7 -12.8 -0.082 -0.016 0.026
C -210.7 37.1 -93.2 -0.024 -0.005 0.016
N -354.7 36.0 -109.6 0.028 -0.021 -0.008
O -140.1 31.8 -215.8 -0.021 -0.075 -0.016
C -176.0 165.3 -20.3 0.088 -0.083 -0.013
C -45.0 227.1 -33.2 2.718 -1.861 -2.441
O -157.8 278.4 -106.9 0.149 -0.008 0.041
C 16.6 -53.6 152.0 0.005 -0.017 -0.021
C 151.4 -52.7 186.2 -0.021 0.013 0.012
H 415.3 -21.7 211.6 0.002 0.005 0.000
H 423.9 -191.3 165.9 -0.001 0.020 -0.005
H 457.3 -66.9 46.2 0.005 0.011 -0.016
H 281.0 -157.5 -107.1 -0.015 0.003 0.011
H 42.3 -157.8 -167.8 -0.006 0.000 -0.003
H -197.4 -173.6 -73.4 0.010 0.017 0.013
H -232.4 -89.0 76.9 0.027 -0.005 -0.032
H -381.0 -43.0 -167.3 0.005 0.012 0.018
H -384.3 119.7 -158.3 -0.001 0.008 -0.019
H -144.0 120.7 -252.9 0.010 0.048 -0.022
H -235.9 185.6 67.6 -0.005 -0.007 0.008
H -9.7 292.4 45.4 0.118 -0.021 -0.060
H 37.6 172.8 -99.3 -3.053 2.015 2.503
H -57.3 -24.1 225.5 -0.011 0.003 0.009
H 181.1 -22.7 285.8 0.007 0.004 0.007

C[S@](=O)[C@@H]1N[C@H]1CCl

16
positions, forces
C -147.0 101.3 -143.7 -0.063 -0.048 0.017
S -16.2 -9.5 -196.3 -0.011 0.065 -0.018
O -69.2 -148.1 -189.0 -0.006 -0.055 -0.005
C 84.3 8.5 -47.8 -0.049 -0.115 -0.052
N 154.5 -111.8 -4.9 -1.198 -3.625 -2.532
C 39.3 -62.9 72.6 -0.112 -0.095 -0.059
C 71.7 -8.4 207.9 0.015 -0.005 -0.005
Cl -45.6 119.5 251.7 0.007 -0.018 -0.003
H -104.7 200.2 -126.8 0.017 0.016 -0.003
H -191.4 62.2 -52.3 0.031 0.017 -0.040
H -220.4 105.1 -223.9 0.018 -0.004 0.025
H 139.0 101.8 -41.7 0.031 -0.002 -0.012
H 118.7 -197.4 -67.9 1.327 3.817 2.664
H -52.7 -119.4 63.1 -0.002 0.042 0.019
H 65.2 -84.8 284.8 0.009 0.008 0.002
H 170.8 36.0 208.5 -0.018 -0.001 0.005

C=C[C@H]([SiH3])OC/C=C/c1ccc(C#N)cc1

31
positions, forces
C 7.7 -318.5 195.2 -0.044 -0.063 -0.013
C -72.5 -384.4 111.6 0.038 0.043 0.026
C -115.4 -333.6 -22.7 -0.004 -0.193 0.054
Si -24.2 -424.5 -161.8 0.005 -0.004 -0.049
O -86.6 -195.8 -42.1 -0.922 0.598 0.279
C -180.8 -111.2 20.5 -3.716 -0.392 -2.934
C -131.2 29.5 21.9 -0.646 -0.216 -0.188
C -9.9 66.3 -20.1 0.156 -0.023 -0.080
C 43.8 202.7 -18.0 -0.064 -0.023 0.044
C -36.2 316.0 1.3 0.010 0.025 -0.001
C 19.5 442.7 4.6 -0.010 0.004 0.001
C 157.4 458.8 -11.9 0.009 -0.042 0.001
C 215.4 589.7 -8.2 -0.016 -0.020 0.004
N 262.6 695.4 -4.7 0.011 0.043 -0.006
C 238.4 347.1 -32.5 -0.044 -0.015 0.003
C 181.2 220.8 -35.9 0.100 0.016 -0.013
H 45.1 -220.0 170.6 0.021 0.019 -0.003
H 36.9 -361.8 289.7 -0.005 0.018 -0.014
H -108.5 -483.3 137.7 -0.005 0.017 -0.005
H -223.1 -351.6 -35.2 0.016 0.074 -0.016
H 117.5 -384.5 -158.4 0.006 -0.002 0.011
H -84.3 -389.4 -291.9 0.010 0.006 0.009
H -36.1 -569.9 -139.6 -0.004 -0.005 0.003
H -305.2 -118.0 -49.0 5.598 0.329 3.259
H -199.2 -144.4 123.3 -0.535 -0.121 -0.344
H -200.8 102.1 62.5 0.041 -0.060 0.000
H 56.7 -10.6 -57.2 0.008 0.001 -0.031
H -143.1 305.4 12.5 -0.019 -0.003 0.002
H -42.9 529.7 19.2 -0.001 -0.011 0.002
H 344.8 359.9 -45.7 0.002 -0.003 -0.007
H 244.2 134.3 -51.9 -0.005 -0.002 0.001

CC(=O)[C@H]1C[C@@H]1/C=C\CC#N

22
positions, forces
C 86.3 -106.5 -263.3 -6.197 3.320 -6.695
C -30.8 -44.5 -192.7 -0.105 0.099 -0.138
O -143.5 -88.6 -201.4 -0.073 -0.009 0.032
C -2.1 74.4 -107.4 -0.024 -0.032 0.014
C -114.9 171.0 -82.9 -0.028 -0.040 -0.014
C -76.2 77.5 26.3 0.011 0.025 -0.005
C -4.3 126.7 145.0 0.018 -0.026 0.053
C 30.2 50.1 248.9 0.012 0.044 0.003
C 2.4 -98.5 254.7 -0.002 0.032 -0.033
C 75.0 -169.9 149.2 -0.005 0.014 0.030
N 132.9 -222.7 64.2 0.010 -0.012 -0.049
H 138.1 -31.5 -323.2 -0.129 0.023 -0.080
H 52.5 -188.2 -326.2 -0.082 0.090 -0.088
H 147.8 -139.4 -197.4 6.583 -3.508 6.972
H 99.0 112.4 -107.4 0.020 0.005 0.002
H -206.7 149.5 -135.6 0.021 0.009 -0.004
H -88.6 275.1 -71.3 0.001 0.007 0.008
H -141.1 -8.2 39.3 -0.003 0.002 -0.003
H 23.2 231.5 146.4 -0.001 -0.006 0.000
H 83.5 93.3 332.4 -0.018 -0.014 -0.033
H 32.6 -139.7 350.7 0.003 -0.018 0.025
H -103.9 -119.5 242.3 -0.013 -0.009 0.002